**Computed electron affinities of radicals (isolated molecules, 298.15 K, from a machine-learned potential, ±0.5 kcal/mol)**

{"radical": "O=S1(=O)[CH]CC=C1", "anion": "O=S1(=O)C=CC[CH-]1", "electron_affinity_kcal_per_mol": 41.7}
{"radical": "Nc1ccc(C2=CC[CH]S2(=O)=O)cc1", "anion": "Nc1ccc(C2=CC[CH-]S2(=O)=O)cc1", "electron_affinity_kcal_per_mol": 42.7}
{"radical": "COCC1=CC[CH]S1(=O)=O", "anion": "COCC1=CC[CH-]S1(=O)=O", "electron_affinity_kcal_per_mol": 42.7}
{"radical": "C[Si](C)(C)C1=CC[CH]S1(=O)=O", "anion": "C[Si](C)(C)C1=CC[CH-]S1(=O)=O", "electron_affinity_kcal_per_mol": 42.8}
{"radical": "COc1ccc(C2=CC[CH]S2(=O)=O)cc1", "anion": "COc1ccc(C2=CC[CH-]S2(=O)=O)cc1", "electron_affinity_kcal_per_mol": 43.9}
{"radical": "Cc1ccc(C2=CC[CH]S2(=O)=O)cc1", "anion": "Cc1ccc(C2=CC[CH-]S2(=O)=O)cc1", "electron_affinity_kcal_per_mol": 44.2}
{"radical": "CP(C)C1=CC[CH]S1(=O)=O", "anion": "CP(C)C1=CC[CH-]S1(=O)=O", "electron_affinity_kcal_per_mol": 45.4}
{"radical": "O=S1(=O)[CH]CC=C1B(O)O", "anion": "O=S1(=O)[CH-]CC=C1B(O)O", "electron_affinity_kcal_per_mol": 47.6}
{"radical": "N#CCC1=CC[CH]S1(=O)=O", "anion": "N#CCC1=CC[CH-]S1(=O)=O", "electron_affinity_kcal_per_mol": 50.6}
{"radical": "[NH]c1ccc(C2=CCCS2(=O)=O)cc1", "anion": "[NH-]c1ccc(C2=CCCS2(=O)=O)cc1", "electron_affinity_kcal_per_mol": 50.6}
{"radical": "NC(=O)C1=CC[CH]S1(=O)=O", "anion": "NC(=O)C1=CC[CH-]S1(=O)=O", "electron_affinity_kcal_per_mol": 51.4}
{"radical": "N#Cc1ccc(C2=CC[CH]S2(=O)=O)cc1", "anion": "N#Cc1ccc(C2=CC[CH-]S2(=O)=O)cc1", "electron_affinity_kcal_per_mol": 52.6}
{"radical": "N#C[CH]C1=CCCS1(=O)=O", "anion": "N#C[CH-]C1=CCCS1(=O)=O", "electron_affinity_kcal_per_mol": 56.6}
{"radical": "CS(=O)(=O)C1=CC[CH]S1(=O)=O", "anion": "CS(=O)(=O)C1=CC[CH-]S1(=O)=O", "electron_affinity_kcal_per_mol": 57.4}
{"radical": "[CH2]S(=O)(=O)C1=CCCS1(=O)=O", "anion": "[CH2-]S(=O)(=O)C1=CCCS1(=O)=O", "electron_affinity_kcal_per_mol": 63.2}
{"radical": "[NH]C(=O)C1=CCCS1(=O)=O", "anion": "[NH-]C(=O)C1=CCCS1(=O)=O", "electron_affinity_kcal_per_mol": 79.6}
{"radical": "[O]B(O)C1=CCCS1(=O)=O", "anion": "O=S1(=O)CCC=C1B([O-])O", "electron_affinity_kcal_per_mol": 83.4}